## Reaction enthalpies from bond strengths, calculated (gas phase, 298.15 K, bond dissociation enthalpies in kJ/mol, ±2 kJ/mol)

CC(=O)C1CCCC(C(C)=O)O1 + F -> CF + CC(=O)C1CCCC(C=O)O1: ΔH 91.4 kJ/mol
  broken: C-C in CC(=O)C1CCCC(C(C)=O)O1 359.3, F-H in F 570.3
  formed: C-F in CF 461.5, C-H in CC(=O)C1CCCC(C=O)O1 376.7

O=CC1COC(Cl)C1 + Br -> ClC1CC(Br)CO1 + C=O: ΔH 50.6 kJ/mol
  broken: C-C in O=CC1COC(Cl)C1 337.4, Br-H in Br 364.7
  formed: C-Br in ClC1CC(Br)CO1 283.0, C-H in C=O 368.5